# Calculated conformers (isolated molecules, atoms numbered as in the SMILES, hydrogens last, ±0.4 kJ/mol)

## OCc1ccc(Br)c(Br)c1

conformer: shape | energy above the lowest (kJ/mol)
- 1: H11-O1-C2-C3 60°; O1-C2-C3-C4 43° | 0.00
- 2: H11-O1-C2-C3 179°; O1-C2-C3-C4 178° | 2.56

## O=C(Cc1ccco1)/N=C\Cc1ccccc1

- 1: O1-C2-C3-C4 101°; C2-C3-C4-C5 -91°; O1-C2-N9-C10 -80°; N9-C10-C11-C12 113°; C10-C11-C12-C13 -70° | 0.00
- 2: O1-C2-C3-C4 -143°; C2-C3-C4-C5 -116°; O1-C2-N9-C10 73°; N9-C10-C11-C12 -114°; C10-C11-C12-C13 66° | 0.10
- 3: O1-C2-C3-C4 95°; C2-C3-C4-C5 -94°; O1-C2-N9-C10 -79°; N9-C10-C11-C12 -140°; C10-C11-C12-C13 -148° | 3.31
- 4: O1-C2-C3-C4 -95°; C2-C3-C4-C5 61°; O1-C2-N9-C10 67°; N9-C10-C11-C12 133°; C10-C11-C12-C13 100° | 4.97

## O=C(O)C[C@@H]1CC[C@@H](C(F)F)C1=O

- 1: O1-C2-O3-H14 1°; O1-C2-C4-C5 7°; C2-C4-C5-C6 63°; C7-C8-C9-F10 -64° | 0.00
- 2: O1-C2-O3-H14 0°; O1-C2-C4-C5 116°; C2-C4-C5-C6 -64°; C7-C8-C9-F10 -63° | 9.23
- 3: O1-C2-O3-H14 1°; O1-C2-C4-C5 8°; C2-C4-C5-C6 63°; C7-C8-C9-F10 -49° | 9.58
- 4: O1-C2-O3-H14 -1°; O1-C2-C4-C5 -140°; C2-C4-C5-C6 50°; C7-C8-C9-F10 -65° | 9.67
- 5: O1-C2-O3-H14 3°; O1-C2-C4-C5 -141°; C2-C4-C5-C6 -180°; C7-C8-C9-F10 -64° | 12.24